Computed positions (Å), relaxed molecules. Atoms in the order of the SMILES, hydrogens last

## O=C1C=C(c2ccco2)C(=O)O1

Double bonds: O1=C2, C3=C4, C10=O11
Aromatic bonds: C5:C6, C5:O9, C6:C7, C7:C8, C8:O9

Angles: O1–C2–C3 130°, O1–C2–O12 122°, C3–C2–O12 108°, C2–C3–C4 108°, C3–C4–C5 131°, C3–C4–C10 107°, C5–C4–C10 122°, C4–C5–C6 133°, C4–C5–O9 117°, C6–C5–O9 110°, C5–C6–C7 106°, C6–C7–C8 106°, C7–C8–O9 111°, C5–O9–C8 107°, C4–C10–O11 129°, C4–C10–O12 108°, O11–C10–O12 123°, C2–O12–C10 109°

{"atoms": ["O", "C", "C", "C", "C", "C", "C", "C", "O", "C", "O", "O", "H", "H", "H", "H"],
 "positions": [[-1.608, -3.631, -1.488], [-0.917, -2.731, -1.131], [-1.274, -1.427, -0.547], [-0.138, -0.749, -0.311], [0.071, 0.552, 0.24], [1.199, 1.281, 0.489], [0.755, 2.516, 1.041], [-0.601, 2.445, 1.086], [-1.04, 1.258, 0.602], [0.999, -1.618, -0.746], [2.169, -1.4, -0.711], [0.474, -2.791, -1.228], [-2.292, -1.128, -0.368], [2.204, 0.954, 0.295], [1.359, 3.345, 1.362], [-1.362, 3.126, 1.416]]}

## O=[N+]([O-])CB(O)O

Double bond: O1=N2

Angles: O1–N2–O3 124°, O1–N2–C4 119°, O3–N2–C4 117°, N2–C4–B5 113°, C4–B5–O6 123°, C4–B5–O7 115°, O6–B5–O7 121°

{"atoms": ["O", "N", "O", "C", "B", "O", "O", "H", "H", "H", "H"],
 "positions": [[2.36, 0.829, -0.824], [1.213, 0.457, -0.968], [0.465, 0.842, -1.867], [0.66, -0.532, -0.006], [-0.757, -0.104, 0.588], [-1.61, 0.722, -0.05], [-1.075, -0.661, 1.781], [1.415, -0.687, 0.756], [0.541, -1.452, -0.578], [-1.257, 0.995, -0.906], [-1.954, -0.411, 2.074]]}

## C=C(C)CC(=O)OC[S@](C)=O

Double bonds: C1=C2, C5=O6, S9=O11

Angles: C1–C2–C3 123°, C1–C2–C4 121°, C3–C2–C4 116°, C2–C4–C5 109°, C4–C5–O6 126°, C4–C5–O7 111°, O6–C5–O7 124°, C5–O7–C8 117°, O7–C8–S9 111°, C8–S9–C10 97°, C8–S9–O11 104°, C10–S9–O11 107°

{"atoms": ["C", "C", "C", "C", "C", "O", "O", "C", "S", "C", "O", "H", "H", "H", "H", "H", "H", "H", "H", "H", "H", "H", "H"],
 "positions": [[0.889, -0.54, 2.344], [-0.353, -0.383, 1.883], [-1.204, 0.806, 2.213], [-0.969, -1.409, 0.958], [-0.948, -0.865, -0.446], [-1.735, -0.081, -0.902], [0.132, -1.334, -1.122], [0.358, -0.788, -2.411], [1.8, 0.326, -2.397], [1.086, 1.574, -1.324], [1.829, 0.885, -3.769], [1.339, 0.196, 2.994], [1.479, -1.409, 2.087], [-2.093, 0.494, 2.764], [-0.656, 1.524, 2.819], [-1.552, 1.298, 1.305], [-2.01, -1.584, 1.227], [-0.414, -2.342, 0.997], [-0.5, -0.229, -2.777], [0.619, -1.599, -3.085], [0.143, 1.915, -1.746], [1.808, 2.387, -1.289], [0.952, 1.16, -0.326]]}

## O[C@H](/C=C\CF)C1CC1

Double bond: C3=C4

Angles: O1–C2–C3 106°, O1–C2–C7 111°, C3–C2–C7 112°, C2–C3–C4 127°, C3–C4–C5 126°, C4–C5–F6 109°, C2–C7–C8 118°, C2–C7–C9 119°, C8–C7–C9 60°, C7–C8–C9 60°, C7–C9–C8 60°

C2 [C@H]: H11, C3, C7 anticlockwise seen from O1
C3=C4 Z: C2 and C5 on the same side

{"atoms": ["O", "C", "C", "C", "C", "F", "C", "C", "C", "H", "H", "H", "H", "H", "H", "H", "H", "H", "H", "H"],
 "positions": [[1.331, -1.584, 1.226], [0.534, -0.618, 0.549], [-0.729, -0.49, 1.34], [-1.405, 0.632, 1.591], [-1.03, 2.003, 1.149], [-1.201, 2.89, 2.206], [0.257, -1.047, -0.868], [1.326, -0.829, -1.903], [0.068, -0.002, -1.923], [2.041, -1.836, 0.63], [1.065, 0.34, 0.515], [-1.12, -1.433, 1.705], [-2.33, 0.575, 2.152], [0.008, 2.071, 0.827], [-1.674, 2.349, 0.339], [-0.334, -1.949, -0.956], [1.457, -1.577, -2.668], [2.235, -0.335, -1.586], [-0.653, -0.192, -2.702], [0.152, 1.033, -1.623]]}